Bond dissociation enthalpies, computed (isolated molecules, 298.15 K, ±2 kJ/mol):

CC1CCSC1

| bond | radicals formed | bond dissociation enthalpy (kJ/mol) |
| --- | --- | --- |
| C-H | [CH2]C1CCSC1 + [H] | 425.3 |
| C-H | CC1[CH]CSC1 + [H] | 413.0 |
| C-H | C[C]1CCSC1 + [H] | 404.4 |
| C-H | CC1[CH]SCC1 + [H] | 381.9 |
| C-H | CC1C[CH]SC1 + [H] | 381.8 |
| C-C | [CH3] + [CH]1CCSC1 | 369.5 |

CC(C)(N)C1CCCN1

| bond | radicals formed | bond dissociation enthalpy (kJ/mol) |
| --- | --- | --- |
| C-H | [CH2]C(C)(N)C1CCCN1 + [H] | 427.4 |
| N-H | CC(C)([NH])C1CCCN1 + [H] | 420.9 |
| C-H | CC(C)(N)C1C[CH]CN1 + [H] | 408.0 |
| C-H | CC(C)(N)C1[CH]CCN1 + [H] | 405.5 |
| C-H | CC(C)(N)C1CC[CH]N1 + [H] | 384.8 |
| N-H | CC(C)(N)C1CCC[N]1 + [H] | 384.0 |
| C-H | CC(C)(N)[C]1CCCN1 + [H] | 380.6 |
| C-N | C[C](C)C1CCCN1 + [NH2] | 363.8 |
| C-C | [CH3] + C[C](N)C1CCCN1 | 344.4 |
| C-C | C[C](C)N + [CH]1CCCN1 | 314.8 |

CC(=O)CC(C)(C)C1(O)Cc2c(B(O)O)cccc2C(N)N1

| bond | radicals formed | bond dissociation enthalpy (kJ/mol) |
| --- | --- | --- |
| B-O | CC(=O)CC(C)(C)C1(O)Cc2c([B]O)cccc2C(N)N1 + [OH] | 618.1 |
| C-B | CC(=O)CC(C)(C)C1(O)Cc2[c]cccc2C(N)N1 + O[B]O | 484.3 |
| O-H | CC(=O)CC(C)(C)C1(O)Cc2c(B([O])O)cccc2C(N)N1 + [H] | 478.3 |
| C-H | CC(=O)CC(C)(C)C1(O)Cc2c([c]ccc2B(O)O)C(N)N1 + [H] | 474.0 |
| C-H | CC(=O)CC(C)(C)C1(O)Cc2c(B(O)O)c[c]cc2C(N)N1 + [H] | 471.4 |
| C-H | CC(=O)CC(C)(C)C1(O)Cc2c(B(O)O)[c]ccc2C(N)N1 + [H] | 459.3 |
| O-H | CC(=O)CC(C)(C)C1([O])Cc2c(B(O)O)cccc2C(N)N1 + [H] | 443.1 |
| N-H | CC(=O)CC(C)(C)C1(O)Cc2c(B(O)O)cccc2C([NH])N1 + [H] | 426.3 |
| C-H | [CH2]C(C)(CC(C)=O)C1(O)Cc2c(B(O)O)cccc2C(N)N1 + [H] | 422.4 |
| N-H | CC(=O)CC(C)(C)C1(O)Cc2c(B(O)O)cccc2C(N)[N]1 + [H] | 404.1 |
| C-H | [CH2]C(=O)CC(C)(C)C1(O)Cc2c(B(O)O)cccc2C(N)N1 + [H] | 404.0 |
| C-O | CC(=O)CC(C)(C)[C]1Cc2c(B(O)O)cccc2C(N)N1 + [OH] | 387.1 |
| C-H | CC(=O)[CH]C(C)(C)C1(O)Cc2c(B(O)O)cccc2C(N)N1 + [H] | 382.3 |
| C-H | CC(=O)CC(C)(C)C1(O)[CH]c2c(B(O)O)cccc2C(N)N1 + [H] | 357.0 |
| C-C | C[C](CC(C)=O)C1(O)Cc2c(B(O)O)cccc2C(N)N1 + [CH3] | 353.9 |
| C-C | [CH3] + CC(C)(C[C]=O)C1(O)Cc2c(B(O)O)cccc2C(N)N1 | 346.1 |
| C-C | C[C]=O + [CH2]C(C)(C)C1(O)Cc2c(B(O)O)cccc2C(N)N1 | 343.1 |
| C-C | C[C](C)CC(C)=O + NC1N[C](O)Cc2c(B(O)O)cccc21 | 340.3 |
| C-C | [CH2]C(C)=O + C[C](C)C1(O)Cc2c(B(O)O)cccc2C(N)N1 | 335.9 |
| C-H | CC(=O)CC(C)(C)C1(O)Cc2c(B(O)O)cccc2[C](N)N1 + [H] | 306.2 |
| C-N | CC(=O)CC(C)(C)C1(O)Cc2c(cccc2B(O)O)[CH]N1 + [NH2] | 280.4 |

C#Cc1cncc(C=C)c1

| bond | radicals formed | bond dissociation enthalpy (kJ/mol) |
| --- | --- | --- |
| C-C | [C]#C + C=Cc1c[c]cnc1 | 584.3 |
| C-H | [C]#Cc1cncc(C=C)c1 + [H] | 550.4 |
| C-C | C#Cc1c[c]cnc1 + [CH]=C | 487.4 |
| C-H | C#Cc1[c]c(C=C)cnc1 + [H] | 472.6 |
| C-H | [CH]=Cc1cncc(C#C)c1 + [H] | 464.8 |
| C-H | C#Cc1[c]ncc(C=C)c1 + [H] | 454.1 |
| C-H | C#Cc1cn[c]c(C=C)c1 + [H] | 446.6 |
| C-H | C#Cc1cncc([C]=C)c1 + [H] | 433.7 |